# Enthalpies of isomers, computed (gas phase, 298.15 K)

## C9H9NO3S (±1 kJ/mol)

isomer	enthalpy above the lowest of these (kJ/mol)
O=C(C[C@@H]1CO1)O/N=C\c1cccs1	1.0
O=C(C[C@@H]1CO1)O/N=C/c1cccs1	0.0

## C5H9NO2S (±0.8 kJ/mol)

isomer	enthalpy above the lowest of these (kJ/mol)
CO/N=C\C=C/[S@@](C)=O	14.3
CO/N=C/C=C\[S@@](C)=O	8.4
CO/N=C\C=C\[S@@](C)=O	4.6
CO/N=C/C=C/[S@@](C)=O	0.0

## C17H24ClNO3S (±1.4 kJ/mol)

isomer	enthalpy above the lowest of these (kJ/mol)
C[C@@H](Oc1ccc2c(c1)CC[C@H](Cl)N2)S(=O)(=O)C1CCCCC1	9.6
C[C@@H](Oc1ccc2c(c1)CC[C@@H](Cl)N2)S(=O)(=O)C1CCCCC1	0.0

## C12H11NO2S (±3 kJ/mol)

isomer	enthalpy above the lowest of these (kJ/mol)
C[C@@]1(OC=O)C[C@@H](C#Cc2cccnc2)S1	273.6
CS(=O)(=O)C=C=CCc1ccc(C#N)cc1	269.8
C[S@@](=O)CC(=O)/C=C/c1ccc(C#N)cc1	200.3
N#Cc1ccc(CC(=O)SC[C@@H]2CO2)cc1	190.3
O=S(=O)(c1cccc2ccncc12)C1CC1	182.7
CSC(=O)/C=C\[C@@H](O)c1ccc(C#N)cc1	131.7
C=C[C@@H](OC(=O)CS)c1ccc(C#N)cc1	128.9
CS(=O)(=O)c1ccc(-c2ccccc2)cn1	102.4
O=S(=O)(Nc1ccccc1)c1ccccc1	88.9
O=C(Cc1ccncc1)OCc1cccs1	79.2
CC(=O)Oc1nc(Cc2ccccc2)cs1	46.8
Nc1ccc(-c2ccc(CC(=O)O)s2)cc1	0.0

## C8H12O5 (±1 kJ/mol)

isomer	enthalpy above the lowest of these (kJ/mol)
COC(=O)/C=C\C(=O)OCCCO	14.2
COC(=O)/C=C/C(=O)OCCCO	0.0

## C12H22N2O4S2 (±4 kJ/mol)

isomer	enthalpy above the lowest of these (kJ/mol)
NS(=O)(=O)[C@@H](O[C@@H]1CCS1)[C@@]12CCC[C@@H]1CN(CO)C2	132.7
NS(=O)(=O)CN(C1CC1)S(=O)(=O)[C@@H]1CC[C@H]2CCC[C@H]21	115.2
CS(=O)(=O)[C@@H](O[C@H]1CCCSC1)[C@@H]1CC[C@@H](C(N)=O)N1	0.0

## C12H18N2O7 (±1.3 kJ/mol)

isomer	enthalpy above the lowest of these (kJ/mol)
COC(=O)[C@@H](O)[C@@H]1N[C@@H]2C[C@@H](C(=O)OC)[C@@]2(/C=N\O)[C@@H]1O	118.6
COC(=O)[C@@H](O)[C@@H]1N[C@H]2C[C@H](C(=O)OC)[C@]2(/C=N/O)[C@H]1O	108.4
COC(=O)[C@@H](O)[C@@H]1N[C@@H]2C[C@H](C(=O)OC)[C@]2(/C=N\O)[C@@H]1O	7.7
COC(=O)[C@@H](O)[C@@H]1N[C@@H]2C[C@H](C(=O)OC)[C@]2(/C=N/O)[C@@H]1O	0.0

## C7H10N2O3S (±2 kJ/mol)

isomer	enthalpy above the lowest of these (kJ/mol)
CCOc1cnnc(S(C)(=O)=O)c1	184.3
CCOc1cccnc1S(N)(=O)=O	77.8
CC(=O)Nc1ccc(S(C)(=O)=O)[nH]1	0.0